**Calculated electron affinities of radicals (gas phase, 298.15 K, ±1.8 kJ/mol)**

| radical | anion | electron affinity (kJ/mol) |
| --- | --- | --- |
| C=CC(O)[CH]C=O | C=CC(O)[CH-]C=O | 226 |
| C=CC([O])CC=O | C=CC([O-])CC=O | 252 |